Conformers (computed, isolated molecules, atoms numbered as in the SMILES, hydrogens last, ±0.1 kcal/mol)

**CC(C)(C)[C@H](O)/C=C/C(=O)CC(=O)O**

conformer: shape | ΔE (kcal/mol)
- 1: C1-C2-C5-O6 63°; C2-C5-O6-H25 64°; C2-C5-C7-C8 121°; C7-C8-C9-O10 -1°; C8-C9-C11-C12 -174°; hydrogen bond O14-H···O10 1.71 Å | 0.00
- 2: C1-C2-C5-O6 61°; C2-C5-O6-H25 174°; C2-C5-C7-C8 114°; C7-C8-C9-O10 -172°; C8-C9-C11-C12 62° | 0.08
- 3: C1-C2-C5-O6 179°; C2-C5-O6-H25 169°; C2-C5-C7-C8 109°; C7-C8-C9-O10 -4°; C8-C9-C11-C12 -176°; hydrogen bond O14-H···O10 1.72 Å | 0.22
- 4: C1-C2-C5-O6 -179°; C2-C5-O6-H25 174°; C2-C5-C7-C8 -114°; C7-C8-C9-O10 -178°; C8-C9-C11-C12 177°; hydrogen bond O14-H···O10 1.71 Å | 0.56
- 5: C1-C2-C5-O6 64°; C2-C5-O6-H25 -57°; C2-C5-C7-C8 130°; C7-C8-C9-O10 2°; C8-C9-C11-C12 -173°; hydrogen bond O14-H···O10 1.72 Å | 0.86

**CC(C)(C)[C@H](O)/C=C/C(=O)F**

- 1: C1-C2-C5-O6 -179°; C2-C5-O6-H22 171°; C2-C5-C7-C8 111°; C7-C8-C9-O10 -1° | 0.00
- 2: C1-C2-C5-O6 -56°; C2-C5-O6-H22 64°; C2-C5-C7-C8 -102°; C7-C8-C9-O10 -180° | 1.06
- 3: C1-C2-C5-O6 61°; C2-C5-O6-H22 -75°; C2-C5-C7-C8 6°; C7-C8-C9-O10 -179° | 4.90
- 4: C1-C2-C5-O6 -59°; C2-C5-O6-H22 173°; C2-C5-C7-C8 0°; C7-C8-C9-O10 -179° | 5.78

**CC(C)(C)[C@H](O)/C=C/C(=O)S(C)(=O)=O**

- 1: C1-C2-C5-O6 -177°; C2-C5-O6-H25 64°; C2-C5-C7-C8 119°; C7-C8-C9-O10 -178°; C8-C9-S11-C12 177° | 0.00
- 2: C1-C2-C5-O6 -59°; C2-C5-O6-H25 176°; C2-C5-C7-C8 -115°; C7-C8-C9-O10 -1°; C8-C9-S11-C12 179° | 1.36
- 3: C1-C2-C5-O6 -176°; C2-C5-O6-H25 176°; C2-C5-C7-C8 -108°; C7-C8-C9-O10 5°; C8-C9-S11-C12 -180° | 1.42
- 4: C1-C2-C5-O6 -178°; C2-C5-O6-H25 -67°; C2-C5-C7-C8 -115°; C7-C8-C9-O10 176°; C8-C9-S11-C12 -180° | 1.79

**CC(C)(C)[C@H](O)/C=C\C(=O)S(C)(=O)=O**

- 1: C1-C2-C5-O6 58°; C2-C5-O6-H25 162°; C2-C5-C7-C8 110°; C7-C8-C9-O10 -99°; C8-C9-S11-C12 -175°; hydrogen bond O6-H···O13 1.90 Å | 0.00
- 2: C1-C2-C5-O6 -180°; C2-C5-O6-H25 161°; C2-C5-C7-C8 -164°; C7-C8-C9-O10 -19°; C8-C9-S11-C12 177°; hydrogen bond O6-H···O10 2.09 Å | 0.61
- 3: C1-C2-C5-O6 -65°; C2-C5-O6-H25 159°; C2-C5-C7-C8 -136°; C7-C8-C9-O10 165°; C8-C9-S11-C12 -157°; hydrogen bond O6-H···O14 2.04 Å | 0.63
- 4: C1-C2-C5-O6 -58°; C2-C5-O6-H25 169°; C2-C5-C7-C8 -106°; C7-C8-C9-O10 9°; C8-C9-S11-C12 -177° | 0.86
- 5: C1-C2-C5-O6 57°; C2-C5-O6-H25 163°; C2-C5-C7-C8 -126°; C7-C8-C9-O10 103°; C8-C9-S11-C12 179°; hydrogen bond O6-H···O14 2.06 Å | 1.49

**CC(C)(C)[C@H](O)/C=C/C(=O)[N+](=O)[O-]**

- 1: C1-C2-C5-O6 62°; C2-C5-O6-H24 63°; C2-C5-C7-C8 120°; C7-C8-C9-O10 -1°; C8-C9-N11-O12 173° | 0.00
- 2: C1-C2-C5-O6 63°; C2-C5-O6-H24 64°; C2-C5-C7-C8 121°; C7-C8-C9-O10 -179°; C8-C9-N11-O12 -98° | 0.03
- 3: C1-C2-C5-O6 58°; C2-C5-O6-H24 174°; C2-C5-C7-C8 -115°; C7-C8-C9-O10 0°; C8-C9-N11-O12 -1° | 0.54
- 4: C1-C2-C5-O6 61°; C2-C5-O6-H24 -57°; C2-C5-C7-C8 125°; C7-C8-C9-O10 -2°; C8-C9-N11-O12 -20° | 0.57
- 5: C1-C2-C5-O6 64°; C2-C5-O6-H24 -54°; C2-C5-C7-C8 128°; C7-C8-C9-O10 -178°; C8-C9-N11-O12 82° | 0.84

**CC(C)(C)[C@H](O)/C=C/C(=O)[SiH3]**

- 1: C1-C2-C5-O6 61°; C2-C5-O6-H22 178°; C2-C5-C7-C8 -115°; C7-C8-C9-O10 179° | 0.00
- 2: C1-C2-C5-O6 -59°; C2-C5-O6-H22 66°; C2-C5-C7-C8 122°; C7-C8-C9-O10 -180° | 0.59
- 3: C1-C2-C5-O6 -59°; C2-C5-O6-H22 175°; C2-C5-C7-C8 110°; C7-C8-C9-O10 -5° | 1.66
- 4: C1-C2-C5-O6 62°; C2-C5-O6-H22 -64°; C2-C5-C7-C8 -111°; C7-C8-C9-O10 -179° | 1.66
- 5: C1-C2-C5-O6 64°; C2-C5-O6-H22 -64°; C2-C5-C7-C8 130°; C7-C8-C9-O10 4° | 2.32